Electron affinities of radicals, calculated (isolated molecules, 298.15 K, machine-learned potential, ±0.4 kcal/mol):

radical	anion	electron affinity (kcal/mol)
C[N+]([O-])=CC[NH]	C[N+]([O-])=CC[NH-]	27.5
[CH2]S(=O)(=O)C=[N+](C)[O-]	[CH2-]S(=O)(=O)C=[N+](C)[O-]	63.3